# Computed bonds broken and formed (isolated molecules, 298.15 K, bond dissociation enthalpies in kJ/mol, ±2 kJ/mol)

CSCS(=O)(=O)NCCO + N (ammonia) -> NO (hydroxylamine) + CCNS(=O)(=O)CSC
Broken: O-C in CSCS(=O)(=O)NCCO 401.1, N-H in N (ammonia) 448.6
Formed: O-N in NO (hydroxylamine) 265.9, C-H in CCNS(=O)(=O)CSC 427.8
ΔH = 849.7 - 693.7 = 156.0 kJ/mol